**Computed proton affinities (gas phase, 298.15 K, from a machine-learned potential, ±0.5 kcal/mol)**

**methylsulfinylcyclohexane, CS(=O)C1CCCCC1**

ion formed          atom  proton affinity (kcal/mol)
CS(=[OH+])C1CCCCC1  O     218.5

**CC#C[SiH2]CC=O**

ion formed          atom  proton affinity (kcal/mol)
CC#C[SiH2]CC=[OH+]  O     200.7

**C=Cn1cc(CN)nn1**

ion formed          atom  proton affinity (kcal/mol)
C=Cn1cc(CN)[nH+]n1  N     226.0
C=Cn1cc(CN)n[nH+]1  N     210.9

**CCC=NCC(C)C**

ion formed       atom  proton affinity (kcal/mol)
CCC=[NH+]CC(C)C  N     229.3

**NC(=O)c1cocc1F**

ion formed          atom  proton affinity (kcal/mol)
NC(=[OH+])c1cocc1F  O     206.8

**C=CC(C=O)SC**

ion formed       atom  proton affinity (kcal/mol)
C=CC(C=O)[SH+]C  S     199.0